**Computed isomers (gas phase, 298.15 K)**

C10H18S (±0.2 kcal/mol)

| isomer | relative enthalpy (kcal/mol) |
| --- | --- |
| C1CCC[C@@H]2SCC[C@H]2CC1 | 0.4 |
| C1CCC[C@@H]2SCC[C@@H]2CC1 | 0.0 |

C8H8O4 (±0.5 kcal/mol)

| isomer | relative enthalpy (kcal/mol) |
| --- | --- |
| CC#CCC(=O)C(=O)CC(=O)O | 24.4 |
| O=CC[C@@H](C(=O)O)c1ccco1 | 0.0 |
| C#C[C@@]1(C)C[C@H]1C(=O)OC(=O)O | 27.3 |
| CC(=O)Oc1cocc1C(C)=O | 5.1 |
| C#CCC(=O)CC(=O)OC(C)=O | 23.6 |
| C#CCCC(=O)OC(=O)CC=O | 30.8 |

C12H17N3O3S (±0.3 kcal/mol)

| isomer | relative enthalpy (kcal/mol) |
| --- | --- |
| CN[C@@H]1CCS[C@H](C(=O)C[C@H]2Cc3nnoc3C2)O1 | 0.0 |
| CN[C@@H]1CCS[C@@H](C(=O)C[C@@H]2Cc3nnoc3C2)O1 | 1.5 |
| CN[C@@H]1CCS[C@H](C(=O)C[C@@H]2Cc3nnoc3C2)O1 | 0.3 |
| CN[C@@H]1CCS[C@@H](C(=O)C[C@H]2Cc3nnoc3C2)O1 | 3.5 |